# Reaction enthalpies from bond strengths (computed, gas phase, 298.15 K, bond dissociation enthalpies in kJ/mol, from a machine-learned potential, ±2 kJ/mol)

NCC(Cl)OC(F)(F)F + chlorine, ClCl → hydrogen chloride, Cl + NC(Cl)C(Cl)OC(F)(F)F
Broken: H-C in NCC(Cl)OC(F)(F)F 383.3, Cl-Cl in chlorine, ClCl 242.0
Formed: H-Cl in hydrogen chloride, Cl 431.1, C-Cl in NC(Cl)C(Cl)OC(F)(F)F 320.6
ΔH = 625.3 - 751.7 = -126.4 kJ/mol